Proton affinities (calculated, gas phase, 298.15 K, ±2 kJ/mol):

**CSc1cscc1O**

ion formed: atom; proton affinity (kJ/mol)
C[SH+]c1cscc1O: S; 841

**CSc1cscc1OC(C)=O**

C[SH+]c1cscc1OC(C)=O: S; 841
CSc1cscc1OC(C)=[OH+]: O; 838

**CSc1cscc1S(C)(=O)=O**

C[SH+]c1cscc1S(C)(=O)=O: S; 838
CSc1cscc1S(C)(=O)=[OH+]: O; 834